Enthalpies of homolysis, calculated (isolated molecules, 298.15 K, some bonds left out, ±0.4 kcal/mol)

CC(C=O)N=O

{"bond": "C-C", "radicals_formed": "[CH3] (methyl radical) + O=C[CH]N=O", "enthalpy_of_homolysis_kcal_per_mol": 56.4}
{"bond": "C-C", "radicals_formed": "C[CH]N=O + [CH]=O (formyl radical)", "enthalpy_of_homolysis_kcal_per_mol": 50.0}
{"bond": "C-N", "radicals_formed": "C[CH]C=O + [N]=O", "enthalpy_of_homolysis_kcal_per_mol": 27.6}
{"bond": "C-H", "radicals_formed": "C[C](C=O)N=O + [H] (hydrogen atom)", "enthalpy_of_homolysis_kcal_per_mol": 62.0}
{"bond": "C-H", "radicals_formed": "CC([C]=O)N=O + [H] (hydrogen atom)", "enthalpy_of_homolysis_kcal_per_mol": 87.2}

CCC(C)OC

{"bond": "C-C", "radicals_formed": "[CH3] (methyl radical) + [CH2]C(C)OC", "enthalpy_of_homolysis_kcal_per_mol": 90.8}
{"bond": "C-C", "radicals_formed": "[CH2]C (ethyl radical) + C[CH]OC", "enthalpy_of_homolysis_kcal_per_mol": 84.8}
{"bond": "C-C", "radicals_formed": "CC[CH]OC + [CH3] (methyl radical)", "enthalpy_of_homolysis_kcal_per_mol": 86.3}
{"bond": "C-O", "radicals_formed": "C[CH]CC + C[O] (methoxy radical)", "enthalpy_of_homolysis_kcal_per_mol": 86.2}
{"bond": "C-O", "radicals_formed": "CCC(C)[O] + [CH3] (methyl radical)", "enthalpy_of_homolysis_kcal_per_mol": 83.9}
{"bond": "C-H", "radicals_formed": "[CH2]CC(C)OC + [H] (hydrogen atom)", "enthalpy_of_homolysis_kcal_per_mol": 101.4}
{"bond": "C-H", "radicals_formed": "C[CH]C(C)OC + [H] (hydrogen atom)", "enthalpy_of_homolysis_kcal_per_mol": 99.0}
{"bond": "C-H", "radicals_formed": "CC[C](C)OC + [H] (hydrogen atom)", "enthalpy_of_homolysis_kcal_per_mol": 95.4}
{"bond": "C-H", "radicals_formed": "[CH2]C(CC)OC + [H] (hydrogen atom)", "enthalpy_of_homolysis_kcal_per_mol": 101.9}
{"bond": "C-H", "radicals_formed": "[CH2]OC(C)CC + [H] (hydrogen atom)", "enthalpy_of_homolysis_kcal_per_mol": 95.7}

NC1COC(C=O)C1

{"bond": "C-N", "radicals_formed": "[NH2] (amino radical) + O=CC1C[CH]CO1", "enthalpy_of_homolysis_kcal_per_mol": 87.0}
{"bond": "C-C", "radicals_formed": "NC1C[CH]OC1 + [CH]=O (formyl radical)", "enthalpy_of_homolysis_kcal_per_mol": 79.1}
{"bond": "N-H", "radicals_formed": "[NH]C1COC(C=O)C1 + [H] (hydrogen atom)", "enthalpy_of_homolysis_kcal_per_mol": 102.1}
{"bond": "C-H", "radicals_formed": "N[C]1COC(C=O)C1 + [H] (hydrogen atom)", "enthalpy_of_homolysis_kcal_per_mol": 94.2}
{"bond": "C-H", "radicals_formed": "NC1[CH]OC(C=O)C1 + [H] (hydrogen atom)", "enthalpy_of_homolysis_kcal_per_mol": 94.9}
{"bond": "C-H", "radicals_formed": "NC1CO[C](C=O)C1 + [H] (hydrogen atom)", "enthalpy_of_homolysis_kcal_per_mol": 80.1}
{"bond": "C-H", "radicals_formed": "NC1COC([C]=O)C1 + [H] (hydrogen atom)", "enthalpy_of_homolysis_kcal_per_mol": 91.2}
{"bond": "C-H", "radicals_formed": "NC1[CH]C(C=O)OC1 + [H] (hydrogen atom)", "enthalpy_of_homolysis_kcal_per_mol": 100.3}

FC1CCNCC1

{"bond": "C-F", "radicals_formed": "[F] (fluorine atom) + [CH]1CCNCC1", "enthalpy_of_homolysis_kcal_per_mol": 115.4}
{"bond": "C-H", "radicals_formed": "F[C]1CCNCC1 + [H] (hydrogen atom)", "enthalpy_of_homolysis_kcal_per_mol": 98.3}
{"bond": "C-H", "radicals_formed": "FC1[CH]CNCC1 + [H] (hydrogen atom)", "enthalpy_of_homolysis_kcal_per_mol": 101.5}
{"bond": "C-H", "radicals_formed": "FC1C[CH]NCC1 + [H] (hydrogen atom)", "enthalpy_of_homolysis_kcal_per_mol": 91.9}
{"bond": "N-H", "radicals_formed": "FC1CC[N]CC1 + [H] (hydrogen atom)", "enthalpy_of_homolysis_kcal_per_mol": 95.3}